# Electron affinities of radicals, calculated (gas phase, 298.15 K, machine-learned potential, ±0.02 eV)

radical: anion | electron affinity (eV)
- [O]CC=CC(=O)c1ccc(F)cc1: O=C(C=CC[O-])c1ccc(F)cc1 | 2.527
- [O]CC=CC(=O)c1cccs1: O=C(C=CC[O-])c1cccs1 | 2.480
- [O]C(C=CC(=O)Cl)C1CO1: O=C(Cl)C=CC([O-])C1CO1 | 3.075
- [O]CC=CC(=O)F: O=C(F)C=CC[O-] | 2.664
- O=C(O)[C](O)C=CC(=O)C(=O)O: O=C(O)C(=O)C=C[C-](O)C(=O)O | 3.476
- [O]C(=O)C(O)C=CC(=O)C(=O)O: O=C(O)C(=O)C=CC(O)C(=O)[O-] | 4.708
- [O]C(F)C=CC(=O)C(=O)O: O=C(O)C(=O)C=CC([O-])F | 3.511